Bond lengths and angles, computed (isolated molecules, atoms numbered as in the SMILES, hydrogens last)

N#CC[C@@H](CN)CCl

bond	length (Å)
N1#C2	1.156
C2-C3	1.463
C3-C4	1.532
C4-C5	1.528
C5-N6	1.460
C4-C7	1.517
C7-Cl8	1.787

angle	value (degrees)
N1-C2-C3	177.2
C2-C3-C4	111.2
C3-C4-C5	111.2
C3-C4-C7	112.4
C5-C4-C7	109.5
C4-C5-N6	110.2
C4-C7-Cl8	111.7

O[C@H](COc1ccccc1)[C@@H](O)OC(F)(F)F

bond	length (Å)
O1-C2	1.407
C2-C3	1.517
C3-O4	1.424
O4-C5	1.370
C5:C6	1.394
C6:C7	1.385
C7:C8	1.394
C8:C9	1.386
C9:C10	1.395
C2-C11	1.528
C11-O12	1.380
C11-O13	1.441
O13-C14	1.343
C14-F15	1.340
C14-F16	1.330
C14-F17	1.322
C10:C5	1.389

angle	value (degrees)
O1-C2-C3	112.3
O1-C2-C11	109.4
C3-C2-C11	113.3
C2-C3-O4	107.9
C3-O4-C5	117.5
O4-C5-C6	115.7
O4-C5-C10	123.8
C6-C5-C10	120.5
C5-C6-C7	119.7
C6-C7-C8	120.4
C7-C8-C9	119.3
C8-C9-C10	120.9
C9-C10-C5	119.0
C2-C11-O12	113.3

Cc1ccc(CC(=O)CCCl)cc1

bond	length (Å)
C1-C2	1.502
C2:C3	1.393
C3:C4	1.391
C4:C5	1.392
C5-C6	1.511
C6-C7	1.516
C7=O8	1.212
C7-C9	1.512
C9-C10	1.511
C10-Cl11	1.787
C5:C12	1.395
C12:C13	1.388
C13:C2	1.396

angle	value (degrees)
C1-C2-C3	121.0
C1-C2-C13	120.9
C3-C2-C13	118.1
C2-C3-C4	121.0
C3-C4-C5	120.7
C4-C5-C6	121.4
C4-C5-C12	118.6
C6-C5-C12	120.0
C5-C6-C7	109.4
C6-C7-O8	121.8
C6-C7-C9	116.2
O8-C7-C9	121.9
C7-C9-C10	111.9
C9-C10-Cl11	110.2